# Proton affinities (calculated, isolated molecules, 298.15 K, from a machine-learned potential, ±0.03 eV)

## CCN1CCOC(c2ccccc2)C1

ion formed: atom; proton affinity (eV)
CC[NH+]1CCOC(c2ccccc2)C1: N; 9.958
CCN1CC[OH+]C(c2ccccc2)C1: O; 8.811

## N#CC[SiH2]c1ccc(F)cc1

[NH+]#CC[SiH2]c1ccc(F)cc1: N; 8.474

## CC(C)(C)CC(c1ncon1)c1cccc2c1CCS2

CC(C)(C)CC(c1noc[nH+]1)c1cccc2c1CCS2: N; 9.044
CC(C)(C)CC(c1nco[nH+]1)c1cccc2c1CCS2: N; 8.940
CC(C)(C)CC(c1ncon1)c1cccc2c1CC[SH+]2: S; 8.878